**Computed electron affinities of radicals (isolated molecules, 298.15 K, ±0.03 eV)**

radical                       anion                          electron affinity (eV)
C#Cc1ccc2cc(C([CH2])=O)oc2c1  C#Cc1ccc2cc(C([CH2-])=O)oc2c1  2.410
[C]#Cc1ccc2cc(C(C)=O)oc2c1    [C-]#Cc1ccc2cc(C(C)=O)oc2c1    3.459
[C]#Cc1ccc2cc(C(=O)O)oc2c1    [C-]#Cc1ccc2cc(C(=O)O)oc2c1    3.530
[C]#Cc1ccc2cc(C#N)oc2c1       [C-]#Cc1ccc2cc(C#N)oc2c1       3.603
C#Cc1ccc2cc(C([O])=O)oc2c1    C#Cc1ccc2cc(C(=O)[O-])oc2c1    4.012